Calculated conformers (isolated molecules, atoms numbered as in the SMILES, hydrogens last, ±0.1 kcal/mol)

O=C(Oc1ccccc1)[C@H]1CSc2ccccc2C1

conformer	shape	energy above the lowest (kcal/mol)
1	O1-C2-O3-C4 -1°; C2-O3-C4-C5 121°; O1-C2-C10-C11 -11°	0.00
2	O1-C2-O3-C4 1°; C2-O3-C4-C5 -122°; O1-C2-C10-C11 -103°	0.16
3	O1-C2-O3-C4 0°; C2-O3-C4-C5 -125°; O1-C2-C10-C11 121°	0.86
4	O1-C2-O3-C4 -3°; C2-O3-C4-C5 -62°; O1-C2-C10-C11 -7°	1.17
5	O1-C2-O3-C4 -1°; C2-O3-C4-C5 63°; O1-C2-C10-C11 179°	1.21

CC(C)c1nc(C(F)(F)F)co1

conformer	shape	energy above the lowest (kcal/mol)
1	C1-C2-C4-N5 -117°; N5-C6-C7-F8 -60°	0.00
2	C1-C2-C4-N5 61°; N5-C6-C7-F8 -180°	0.30

Nc1ccc([C@H](Cl)CCC(F)F)cc1

conformer	shape	energy above the lowest (kcal/mol)
1	H15-N1-C2-C3 26°; C4-C5-C6-Cl7 -119°; C5-C6-C8-C9 -61°; C6-C8-C9-C10 -180°; C8-C9-C10-F11 63°	0.00
2	H15-N1-C2-C3 26°; C4-C5-C6-Cl7 -116°; C5-C6-C8-C9 -175°; C6-C8-C9-C10 177°; C8-C9-C10-F11 -59°	0.15
3	H15-N1-C2-C3 27°; C4-C5-C6-Cl7 61°; C5-C6-C8-C9 178°; C6-C8-C9-C10 53°; C8-C9-C10-F11 55°	0.26
4	H15-N1-C2-C3 26°; C4-C5-C6-Cl7 -124°; C5-C6-C8-C9 -60°; C6-C8-C9-C10 -74°; C8-C9-C10-F11 69°	0.30
5	H15-N1-C2-C3 -156°; C4-C5-C6-Cl7 65°; C5-C6-C8-C9 -63°; C6-C8-C9-C10 81°; C8-C9-C10-F11 57°	0.30

CC#CC[C@H](C=O)CF

conformer	shape	energy above the lowest (kcal/mol)
1	C3-C4-C5-C6 -172°; C4-C5-C6-O7 9°; C4-C5-C8-F9 64°	0.00
2	C3-C4-C5-C6 60°; C4-C5-C6-O7 -136°; C4-C5-C8-F9 -61°	0.04
3	C3-C4-C5-C6 -63°; C4-C5-C6-O7 -126°; C4-C5-C8-F9 -61°	0.48
4	C3-C4-C5-C6 -171°; C4-C5-C6-O7 -158°; C4-C5-C8-F9 57°	1.10
5	C3-C4-C5-C6 62°; C4-C5-C6-O7 84°; C4-C5-C8-F9 -178°	1.49

CN(COC(F)(F)F)c1cc(F)ncc1COC(=O)C1CCC1

conformer	shape	energy above the lowest (kcal/mol)
1	C1-N2-C3-O4 -87°; N2-C3-O4-C5 167°; C3-O4-C5-F6 -64°; C1-N2-C9-C10 -17°; C14-C15-C16-O17 -93°	0.00
2	C1-N2-C3-O4 64°; N2-C3-O4-C5 -134°; C3-O4-C5-F6 62°; C1-N2-C9-C10 -110°; C14-C15-C16-O17 -110°	0.65
3	C1-N2-C3-O4 -62°; N2-C3-O4-C5 133°; C3-O4-C5-F6 178°; C1-N2-C9-C10 106°; C14-C15-C16-O17 -34°	0.91
4	C1-N2-C3-O4 61°; N2-C3-O4-C5 -162°; C3-O4-C5-F6 -56°; C1-N2-C9-C10 -106°; C14-C15-C16-O17 35°	1.40
5	C1-N2-C3-O4 -66°; N2-C3-O4-C5 173°; C3-O4-C5-F6 58°; C1-N2-C9-C10 21°; C14-C15-C16-O17 -33°	2.27

C=C(C#N)CO/C=C\c1ccc(C)cc1

conformer	shape	energy above the lowest (kcal/mol)
1	C1-C2-C5-O6 -4°; C2-C5-O6-C7 -82°; C5-O6-C7-C8 156°; C7-C8-C9-C10 -172°	0.00
2	C1-C2-C5-O6 -4°; C2-C5-O6-C7 169°; C5-O6-C7-C8 169°; C7-C8-C9-C10 175°	1.08
3	C1-C2-C5-O6 2°; C2-C5-O6-C7 -178°; C5-O6-C7-C8 180°; C7-C8-C9-C10 8°	1.18
4	C1-C2-C5-O6 121°; C2-C5-O6-C7 -74°; C5-O6-C7-C8 160°; C7-C8-C9-C10 -5°	1.71